# Electron affinities of radicals, computed (isolated molecules, 298.15 K, machine-learned potential, ±2 kJ/mol)

radical: anion, electron affinity (kJ/mol)
[O]c1nc2ccccc2[nH]1: [O-]c1nc2ccccc2[nH]1, 261
OC1=Nc2ccccc2[N]1: Oc1nc2ccccc2[n-]1, 290